**Proton affinities of CC(=O)NCNC(=O)C(N)C(C)(C)C, computed (isolated molecules, 298.15 K, machine-learned potential, ±0.6 kcal/mol)**

ion formed                       atom  proton affinity (kcal/mol)
CC(=O)NCNC(=[OH+])C(N)C(C)(C)C   O     229.8
CC(=O)NCNC(=O)C([NH3+])C(C)(C)C  N     226.9